# Bonds broken and formed, computed (isolated molecules, 298.15 K, bond dissociation enthalpies in kJ/mol, machine-learned potential, ±2 kJ/mol)

CC(=O)C1C=C1C1CCC1 + bromine (BrBr) → bromocyclobutane (BrC1CCC1) + CC(=O)C1C=C1Br: ΔH 0.3 kJ/mol
  broken: C-C in CC(=O)C1C=C1C1CCC1 436.1, Br-Br in bromine (BrBr) 192.5
  formed: C-Br in bromocyclobutane (BrC1CCC1) 305.6, C-Br in CC(=O)C1C=C1Br 322.7

CC(=O)CC1=CC1 + methane (C) → acetone (CC(C)=O) + CC1=CC1: ΔH 3.5 kJ/mol
  broken: C-C in CC(=O)CC1=CC1 279.2, C-H in methane (C) 438.0
  formed: C-C in acetone (CC(C)=O) 352.2, C-H in CC1=CC1 361.5